Calculated enthalpies of isomers (isolated molecules, 298.15 K):

**C15H25N5OS2 (±1.4 kJ/mol)**

isomer: relative enthalpy (kJ/mol)
- CC(=O)N[C@@]12CC[C@@H](Nc3snnc3N)C[C@@H]1C[C@@H](C)[C@H](S)C2: 0.0
- CC(=O)N[C@@]12CC[C@@H](Nc3snnc3N)C[C@@H]1C[C@H](C)[C@H](S)C2: 16.8
- CC(=O)N[C@@]12CC[C@@H](Nc3snnc3N)C[C@@H]1C[C@@H](C)[C@@H](S)C2: 26.5
- CC(=O)N[C@@]12CC[C@@H](Nc3snnc3N)C[C@H]1C[C@@H](C)[C@@H](S)C2: 6.5

**C8H11NO2 (±0.9 kJ/mol)**

- CC/C(O)=C/C(=O)CCC#N: 0.0
- CC/C(O)=C\C(=O)CCC#N: 42.3

**C8H13ClO2 (±2 kJ/mol)**

- C=CO[C@@H](/C=C/CCO)CCl: 152.6
- CC(C)/C=C/C(=O)OCCCl: 0.0
- CC(C)COC(=O)/C=C/CCl: 1.5
- C=CO[C@@H](/C=C/COC)CCl: 196.9

**C8H14O2 (±1.9 kJ/mol)**

- C#CC[C@@](O)(CCC)OC: 89.7
- CC(=O)[C@@H](CO)CC1CC1: 0.0

**C12H16FNOSi (±3 kJ/mol)**

- C[Si](C)(C)[C@@H]1NC(=O)[C@H]1c1ccc(F)cc1: 30.2
- C[Si](C)(C)CC(=O)/N=C/c1ccc(F)cc1: 0.0
- C[Si](C)(C)C[C@@](O)(C#N)c1ccc(F)cc1: 28.0

**C13H19ClN4OS (±1.3 kJ/mol)**

- CN([C@@H]1CNCCC[C@@H]1Cl)[C@H]1Cc2c(C=O)nsc2N1: 12.4
- CN([C@@H]1Cc2c(C=O)nsc2N1)[C@@H]1CNCCC[C@@H]1Cl: 7.9
- CN([C@@H]1Cc2c(C=O)nsc2N1)[C@@H]1CNCCC[C@H]1Cl: 8.5
- CN([C@@H]1CNCCC[C@H]1Cl)[C@H]1Cc2c(C=O)nsc2N1: 0.0

**C16H22BrN5O2 (±1.4 kJ/mol)**

- O[C@@H](Br)C[C@@](O)(n1cncn1)[C@]1(NCc2ccccc2)CCNC1: 2.9
- O[C@@H](Br)C[C@](O)(n1cncn1)[C@]1(NCc2ccccc2)CCNC1: 4.7
- O[C@@H](Br)C[C@](O)(n1cncn1)[C@@]1(NCc2ccccc2)CCNC1: 10.1
- O[C@@H](Br)C[C@@](O)(n1cncn1)[C@@]1(NCc2ccccc2)CCNC1: 0.0

**C9H12ClN (±2 kJ/mol)**

- Nc1ccc(CCCCl)cc1: 4.8
- CC[C@@H](Cl)c1ccc(N)cc1: 0.0
- CCC[C@@H](Cl)c1ccncc1: 33.3
- C=C[C@@H](C#CC)N/C=C/CCl: 317.7
- C#CC[C@@H](C=C)N/C=C\CCl: 321.9